Geometry, calculated (gas phase, Å, at the energy minimum)

CN(C)C[C@@H](N=O)C(=O)O, C5H10N2O3:

Rotational constants (GHz): 1.941, 0.926, 0.731

20
C5H10N2O3
C 1.65 1.37 -0.69
O 1.00 -1.90 0.90
H 1.12 -0.93 0.74
C -0.33 0.01 -0.76
H 1.17 2.18 -1.25
H -0.47 2.32 0.64
H 2.14 0.70 -1.40
H 0.17 -0.41 -1.62
H -0.61 0.93 1.74
C 0.08 1.50 1.11
C -0.21 -2.25 0.47
H -1.04 0.76 -1.12
O -0.63 -3.38 0.51
C -1.09 -1.10 -0.05
H -1.70 -0.74 0.78
H 0.86 1.90 1.74
H 2.40 1.80 -0.04
O -3.16 -1.69 -0.74
N -2.01 -1.70 -1.07
N 0.68 0.62 0.11

CN(C)C[C@@H](N=O)[C@@H]1CO1, C6H12N2O2:

Rotational constants (GHz): 1.998, 0.833, 0.691

22
C6H12N2O2
H 0.78 0.51 2.61
C 0.86 0.06 0.46
C -2.30 1.07 -1.27
H -2.45 1.94 -0.62
H -1.16 -0.63 0.56
O 0.87 -1.58 2.30
C 1.13 -0.24 1.91
H -3.02 0.29 -0.98
N -0.93 0.61 -1.16
H 1.27 -0.74 -0.16
C 2.22 -1.11 2.31
O 2.38 1.22 -0.75
C -0.62 0.27 0.22
H -0.99 -0.22 -3.06
H 2.66 -1.01 3.29
H -1.31 -1.39 -1.77
N 1.56 1.33 0.13
C -0.71 -0.51 -2.05
H 2.86 -1.54 1.54
H -2.50 1.37 -2.29
H 0.34 -0.80 -2.06
H -0.95 1.10 0.85

CN(C)C[C@@H](N=O)[C@H]1CO1, C6H12N2O2:

Rotational constants (GHz): 1.664, 0.961, 0.713

22
C6H12N2O2
H -0.96 -1.51 1.64
N 0.62 -0.37 -0.89
C -0.79 -0.07 -0.72
H -1.35 -0.99 -0.87
H -1.15 0.66 -1.46
H 1.32 1.41 -0.03
O -3.05 1.61 0.62
C -0.64 -0.47 1.75
H 1.13 0.70 2.32
H 1.87 -1.37 -2.23
H 1.12 1.50 -1.79
C 0.56 -0.20 2.53
C 1.42 0.85 -0.95
N -2.60 0.50 0.74
C -1.11 0.46 0.68
H 2.47 0.59 -1.08
H 0.25 -2.07 -2.04
H -0.74 1.47 0.85
C 0.81 -1.14 -2.11
H 1.11 -1.02 2.97
O -0.74 0.03 3.09
H 0.48 -0.60 -3.01

CN(C)C[C@@H](N=O)c1ccc(F)cc1, C10H13FN2O:

Rotational constants (GHz): 1.470, 0.317, 0.304

27
C10H13FN2O
H 3.12 2.18 -1.66
N -0.47 -0.24 -2.01
H 1.40 2.37 -1.34
H -2.71 -3.16 1.28
H 1.16 -1.14 -0.15
H -2.03 1.72 0.90
H -0.39 1.43 -0.74
F -4.27 -1.71 2.73
C 2.31 1.87 -1.00
C -2.54 -2.10 1.19
C -3.16 0.15 1.83
H -3.79 0.81 2.41
H 2.54 2.21 0.02
N 2.15 0.43 -1.07
C -1.56 -1.59 0.35
C -3.32 -1.22 1.91
C 3.41 -0.22 -0.75
H 3.30 -1.30 -0.85
O -0.67 0.58 -2.87
C -2.17 0.65 0.98
H 3.75 0.01 0.27
C -0.29 0.35 -0.65
H 4.17 0.11 -1.45
H -0.95 -2.26 -0.23
C -1.36 -0.21 0.25
C 1.11 -0.05 -0.18
H 1.24 0.32 0.85

CN(C)CCN=O, C4H10N2O:

Rotational constants (GHz): 4.763, 1.566, 1.466

17
C4H10N2O
O 2.28 1.70 1.30
H 2.01 0.51 -0.68
N -0.61 0.15 0.22
H -2.14 -1.19 -0.40
H 0.21 1.60 -1.07
C 1.84 -0.18 0.14
H -2.66 0.21 0.56
C 0.46 -0.83 0.12
C -0.69 0.99 -0.97
H -1.54 1.66 -0.87
H 2.60 -0.96 0.14
C -1.87 -0.53 0.44
N 1.99 0.53 1.43
H 0.37 -1.44 -0.79
H -1.82 -1.13 1.34
H -0.82 0.39 -1.89
H 0.38 -1.49 0.98

COC(=O)[C@@H](CCC#N)N=O, C6H8N2O3:

Rotational constants (GHz): 1.262, 0.840, 0.630

19
C6H8N2O3
H 1.02 -1.89 -0.25
C 1.77 2.63 0.22
O 0.56 1.94 -0.13
H -0.11 -3.23 -0.25
H -1.12 0.36 -0.98
H 1.83 2.75 1.30
N -0.45 -1.79 -3.03
C -0.98 -1.36 0.37
C 0.42 0.74 0.43
N -1.95 0.95 0.81
H 2.64 2.07 -0.13
C -0.91 0.12 0.07
O 1.23 0.22 1.15
C -0.01 -2.17 -0.48
C -0.24 -1.98 -1.91
H -2.00 -1.70 0.19
H -0.76 -1.53 1.42
O -2.67 0.29 1.51
H 1.71 3.59 -0.28